## Geometry (calculated, isolated molecules, Å, at the energy minimum)

35
C13H13ClN2O5Si
H 0.5748 -1.7096 3.3141
H 1.2922 1.2171 5.2183
H 2.2389 2.7112 2.1374
C -1.0131 0.0499 -1.7943
O 1.2833 0.1102 -1.1283
C 0.3959 -0.4535 -1.7148
O 0.5269 -1.5772 -2.4118
C 1.8040 -1.6748 1.5812
C -3.8999 0.4048 -4.1684
C 1.4237 -1.1488 2.9225
N -2.8712 1.2141 -0.7729
C -3.0240 0.4753 -2.9493
Cl 3.8704 1.3522 3.1672
H -1.3778 -0.5953 -3.8238
O -5.0882 0.9874 -4.0238
H 2.5712 -1.4329 -2.7554
H 2.8042 -1.3753 1.2191
Si 0.9695 0.6780 2.8482
H -5.1241 1.3421 -3.1186
C -1.6305 0.7077 -0.7097
C -0.3381 0.8439 1.5866
H 2.2746 -1.2251 3.6043
H 1.7925 -3.0179 -3.0311
O 1.0870 -2.3584 0.8854
H -0.3808 0.7382 4.9001
H 0.1731 2.3537 4.4567
C 2.4207 1.6389 2.1457
O -3.5435 -0.1336 -5.1796
C -1.7518 -0.0877 -2.9479
C -0.9679 0.8248 0.5477
H 2.6602 1.3223 1.1323
H 2.0846 -2.4401 -1.3640
N -3.5483 1.1043 -1.9033
C 0.4655 1.3054 4.5134
C 1.8461 -2.1515 -2.3835

Structure: COC(=O)c1cc(C(=O)O)nnc1C#C[Si@](C)(CCl)CC=O